Enthalpies of isomers (computed, isolated molecules, 298.15 K, from a machine-learned potential, ±0.3 kcal/mol)

C9H9FO3S:

| isomer | ΔH relative to the lowest isomer listed (kcal/mol) |
| --- | --- |
| CS(=O)(=O)[C@@H]1O[C@@H]1c1ccc(F)cc1 | 3.7 |
| CS(=O)(=O)[C@@H]1O[C@H]1c1ccc(F)cc1 | 0.0 |

C6H9N3:

| isomer | ΔH relative to the lowest isomer listed (kcal/mol) |
| --- | --- |
| CC[C@@H]1Cc2[nH]nnc21 | 70.7 |
| CCCc1ccnnn1 | 48.0 |
| Cc1ccc(CN)nn1 | 28.8 |
| CCc1ccc(N)nn1 | 20.8 |
| NCc1cccc(N)n1 | 0.0 |